**Vibrations (calculated, isolated molecules, harmonic)**

Nc1ccc(/C=C/CB(O)O)cc1, C9H12BNO2:

Vibrational wavenumbers, cm⁻¹: 10, 43, 46, 63, 138, 176, 242, 261, 281, 336, 372, 400, 414, 429, 445, 499, 532, 578, 607, 629, 646, 653, 726, 771, 784, 825, 835, 848, 872, 895, 950, 969, 994, 1028, 1032, 1050, 1058, 1092, 1146, 1166, 1200, 1220, 1239, 1307, 1318, 1335, 1358, 1363, 1373, 1440, 1456, 1471, 1559, 1628, 1656, 1674, 1698, 3026, 3086, 3124, 3145, 3168, 3171, 3184, 3194, 3567, 3670, 3818, 3856
Zero-point energy: 127.4 kcal/mol
Entropy at 298.15 K (vibrations below 60 cm^-1 counted as 60): 472.8 J/(mol K)
Rotational constants (GHz): 2.755, 0.267, 0.263

Nc1ccc(/C=C\CB(O)O)cc1, C9H12BNO2:

Vibrational wavenumbers, cm⁻¹: 31, 44, 61, 94, 136, 194, 245, 284, 307, 369, 401, 414, 426, 432, 470, 497, 564, 588, 612, 636, 648, 661, 715, 744, 788, 810, 830, 841, 858, 897, 958, 972, 998, 1008, 1032, 1034, 1056, 1092, 1147, 1171, 1201, 1215, 1224, 1276, 1310, 1338, 1358, 1368, 1434, 1442, 1459, 1472, 1558, 1624, 1656, 1674, 1684, 3034, 3083, 3135, 3157, 3167, 3173, 3184, 3209, 3568, 3671, 3814, 3856
Zero-point energy: 127.8 kcal/mol
Entropy at 298.15 K (vibrations below 60 cm^-1 counted as 60): 464.9 J/(mol K)
Rotational constants (GHz): 1.582, 0.395, 0.340

CC(C)N1CCN(C2CC2)CC1, C10H20N2:

Vibrational wavenumbers, cm⁻¹: 58, 63, 97, 154, 166, 226, 233, 247, 258, 285, 314, 356, 402, 455, 461, 472, 503, 529, 608, 764, 772, 811, 838, 872, 880, 903, 925, 942, 951, 999, 1009, 1022, 1048, 1073, 1081, 1086, 1097, 1134, 1139, 1151, 1165, 1194, 1202, 1210, 1224, 1226, 1247, 1261, 1304, 1310, 1345, 1359, 1363, 1384, 1400, 1403, 1410, 1420, 1425, 1435, 1459, 1488, 1490, 1492, 1498, 1502, 1506, 1509, 1514, 1519, 2939, 2944, 2950, 2957, 3028, 3037, 3040, 3055, 3072, 3080, 3081, 3095, 3109, 3115, 3117, 3130, 3148, 3153, 3238, 3249
Zero-point energy: 184.7 kcal/mol
Entropy at 298.15 K (vibrations below 60 cm^-1 counted as 60): 455.2 J/(mol K)
Rotational constants (GHz): 2.516, 0.445, 0.425

CC(C)[C@@]1(C(F)F)C[C@H]2CCCCC[C@@H]21, C13H22F2:

Vibrational wavenumbers, cm⁻¹: 60, 73, 86, 99, 144, 160, 182, 209, 244, 261, 277, 280, 306, 315, 330, 338, 389, 405, 447, 457, 506, 515, 549, 607, 660, 748, 794, 816, 844, 863, 880, 920, 933, 936, 953, 962, 973, 1024, 1038, 1047, 1053, 1062, 1085, 1105, 1114, 1120, 1143, 1144, 1172, 1186, 1197, 1221, 1231, 1240, 1252, 1268, 1292, 1303, 1310, 1320, 1339, 1361, 1367, 1375, 1378, 1386, 1389, 1396, 1401, 1408, 1419, 1425, 1442, 1487, 1487, 1492, 1495, 1498, 1501, 1506, 1509, 1514, 1521, 3002, 3012, 3013, 3018, 3023, 3028, 3029, 3039, 3040, 3049, 3054, 3064, 3067, 3075, 3083, 3089, 3092, 3103, 3109, 3110, 3112, 3132
Zero-point energy: 208.6 kcal/mol
Entropy at 298.15 K (vibrations below 60 cm^-1 counted as 60): 504.8 J/(mol K)
Rotational constants (GHz): 0.919, 0.428, 0.406

C[C@@H]1CCO[C@@]2(/N=N/c3ccnnn3)CSC[C@@]12NN, C11H17N7OS:

Vibrational wavenumbers, cm⁻¹: 37, 38, 48, 83, 108, 121, 139, 152, 191, 214, 231, 234, 277, 295, 300, 320, 331, 344, 366, 378, 385, 416, 427, 463, 497, 528, 561, 589, 624, 646, 681, 681, 730, 770, 794, 802, 820, 852, 867, 878, 886, 902, 938, 949, 972, 978, 993, 1006, 1013, 1018, 1036, 1062, 1084, 1087, 1111, 1133, 1139, 1154, 1161, 1162, 1195, 1201, 1221, 1255, 1265, 1273, 1284, 1303, 1317, 1328, 1345, 1350, 1381, 1403, 1415, 1416, 1416, 1479, 1482, 1487, 1499, 1507, 1522, 1534, 1567, 1595, 1610, 1673, 3006, 3011, 3042, 3045, 3075, 3081, 3112, 3115, 3131, 3134, 3140, 3140, 3205, 3225, 3424, 3441, 3571
Zero-point energy: 187.6 kcal/mol
Entropy at 298.15 K (vibrations below 60 cm^-1 counted as 60): 565.9 J/(mol K)
Rotational constants (GHz): 0.595, 0.205, 0.197

C[C@@H]1CCO[C@]2(/N=N/c3ccnnn3)CSC[C@@]12NN, C11H17N7OS:

Vibrational wavenumbers, cm⁻¹: 19, 40, 50, 74, 88, 121, 142, 144, 202, 203, 228, 234, 257, 280, 300, 335, 343, 346, 376, 387, 392, 404, 417, 471, 489, 557, 569, 590, 604, 652, 680, 699, 730, 743, 769, 780, 800, 838, 857, 864, 878, 888, 928, 943, 963, 973, 980, 995, 1005, 1013, 1024, 1039, 1070, 1085, 1115, 1122, 1147, 1154, 1160, 1186, 1188, 1199, 1224, 1239, 1261, 1272, 1287, 1295, 1309, 1315, 1320, 1343, 1377, 1400, 1410, 1415, 1417, 1476, 1477, 1499, 1502, 1503, 1520, 1524, 1569, 1599, 1610, 1668, 3021, 3038, 3047, 3055, 3077, 3099, 3104, 3112, 3124, 3127, 3132, 3167, 3204, 3225, 3449, 3532, 3578
Zero-point energy: 187.3 kcal/mol
Entropy at 298.15 K (vibrations below 60 cm^-1 counted as 60): 569.7 J/(mol K)
Rotational constants (GHz): 0.588, 0.206, 0.188